Computed reaction enthalpies from bond strengths (gas phase, 298.15 K, bond dissociation enthalpies in kJ/mol, from a machine-learned potential, ±2 kJ/mol)

CP(C)CCCCO + ClCl -> CP(C)CCC(Cl)CO + Cl
Broken: C-H in CP(C)CCCCO 411, Cl-Cl in ClCl 242
Formed: C-Cl in CP(C)CCC(Cl)CO 362, H-Cl in Cl 431
ΔH = 653 - 793 = -140 kJ/mol

CP(C)CCCN + N -> NCCN + CP(C)C
Broken: C-C in CP(C)CCCN 352, N-H in N 449
Formed: C-N in NCCN 363, C-H in CP(C)C 408
ΔH = 801 - 771 = 30 kJ/mol

CS(=O)(=O)CCBr + OO -> OCBr + CS(=O)(=O)CO
Broken: C-C in CS(=O)(=O)CCBr 381, O-O in OO 210
Formed: C-O in OCBr 397, C-O in CS(=O)(=O)CO 406
ΔH = 591 - 803 = -212 kJ/mol

CS(=O)(=O)CCCC(=O)O + F -> O=C(O)F + CCCS(C)(=O)=O
Broken: C-C in CS(=O)(=O)CCCC(=O)O 394, F-H in F 570
Formed: C-F in O=C(O)F 509, C-H in CCCS(C)(=O)=O 426
ΔH = 964 - 935 = 29 kJ/mol